Geometry, calculated (isolated molecules, Å, at the energy minimum):

23
C11H10O2
O 1.186 -0.888 1.611
C 0.194 1.964 -2.708
H -1.537 -0.784 -0.269
C 1.655 -1.940 2.337
C 0.155 2.312 -3.861
C -0.931 1.037 0.734
C -0.974 1.992 -0.460
O 0.767 -0.785 -1.846
C 0.845 -3.014 2.198
H -1.899 1.860 -1.025
H -0.121 1.318 1.408
H -1.035 -3.193 0.963
H 1.137 1.876 -0.845
H 2.559 -1.761 2.890
H -0.899 3.039 -0.176
H 0.978 -3.976 2.660
C -0.208 -2.604 1.317
H 0.132 2.613 -4.878
C 0.045 -1.312 0.993
C 0.210 1.536 -1.320
C -0.618 -0.328 0.110
C 0.217 0.010 -1.139
H -1.856 1.027 1.305
SMILES: C#C[C@H]1CC[C@H](c2ccco2)C1=O

23
C11H10O2
H -2.172 0.583 1.940
O 0.525 1.355 2.120
C -1.572 0.726 1.035
H -2.238 4.083 -0.422
H -2.854 -0.741 0.032
C 2.362 -1.304 -1.913
C 1.858 0.490 -0.693
C -2.053 3.125 -0.002
C -0.111 0.553 1.493
C -1.844 2.043 0.484
H 1.801 1.493 -0.310
C 2.578 0.030 -1.844
H 0.942 -1.300 1.835
H 2.687 -2.073 -2.589
C -0.911 -1.557 0.663
C 0.382 -0.818 1.032
H -1.361 -1.970 1.568
H 3.172 0.615 -2.523
O 1.559 -1.713 -0.892
H -0.736 -2.373 -0.033
H -1.472 -0.186 -0.916
C -1.806 -0.457 0.086
C 1.263 -0.604 -0.154
SMILES: C#C[C@H]1CC[C@@H](c2ccco2)C1=O

14
C4H5N3O2
O -1.078 0.611 -2.856
H 0.141 -1.176 -1.394
C -1.380 0.255 -1.591
N 2.455 0.393 2.244
N 1.720 0.231 1.263
C -0.434 -0.541 0.571
H 0.218 -0.532 2.583
H -1.902 0.915 -3.255
H -1.399 -0.946 0.838
H 0.651 0.443 -0.999
O -2.491 0.339 -1.140
C 0.444 -0.313 1.547
C -0.166 -0.266 -0.870
N 3.220 0.585 3.058
SMILES: [N-]=[N+]=N/C=C\CC(=O)O

28
C11H15NO
H -0.731 -0.052 0.269
H -0.436 2.957 -1.645
C -0.359 1.479 -4.030
C -0.624 1.018 -2.664
C 1.603 0.320 -0.603
H -2.412 0.310 3.534
H 0.533 0.892 2.920
H 1.221 2.407 -0.051
C -1.469 0.841 3.525
C 0.799 -2.852 -0.470
H -0.243 0.004 -2.561
H 2.682 0.469 -0.576
C -0.208 -2.094 -0.040
C -0.398 0.340 2.912
C -0.044 -0.794 0.697
H -1.430 1.790 4.040
H 0.359 -1.638 2.601
N -0.146 1.859 -5.100
C -0.032 1.952 -1.641
O 1.282 -0.297 0.639
H 1.825 -2.545 -0.323
C 0.916 1.642 -0.755
C -0.387 -0.962 2.177
H 0.617 -3.793 -0.967
H -1.361 -1.449 2.262
H -1.707 0.971 -2.536
H 1.382 -0.355 -1.431
H -1.232 -2.421 -0.185
SMILES: C=CC[C@H](C=C)OC/C=C\CC#N

16
C4H7NO4
H 0.833 -1.377 -0.501
H 2.239 0.686 2.517
O -1.759 -1.985 -1.227
O -0.086 0.867 -1.699
C -0.683 0.112 -0.701
H 0.744 1.213 -1.318
C 1.314 0.260 0.765
N 1.591 0.064 2.068
C 0.304 -0.676 0.143
O -1.424 0.930 0.191
H 1.065 -0.584 2.621
C -1.676 -0.799 -1.413
H -0.243 -1.249 0.888
O 1.872 1.130 0.106
H -2.341 -0.263 -2.113
H -1.750 1.671 -0.328
SMILES: NC(=O)CC(O)(O)C=O

23
C7H10N4O2
H 1.791 1.684 1.345
C -0.012 -0.963 1.382
H -0.845 -0.541 -2.777
C 1.397 0.920 -1.216
C -1.134 -0.827 -0.666
H -1.455 0.869 -1.916
C 0.800 1.881 0.929
C -1.513 -0.216 -1.978
N 1.056 -0.578 2.319
H 2.366 0.551 -0.864
N -0.658 -2.040 1.775
H -2.523 -0.509 -2.253
O 2.192 -0.602 1.861
H -2.535 -2.447 -0.819
C -1.774 -1.979 -0.209
H 1.051 0.273 -2.016
N -1.568 -2.567 0.966
H 0.061 1.845 1.727
C -0.192 -0.248 0.189
H 0.797 2.886 0.511
H 1.525 1.926 -1.614
N 0.426 0.959 -0.132
O 0.748 -0.277 3.456
SMILES: Cc1cnnc([N+](=O)[O-])c1N(C)C